Vibrations of CC(C)(C)C(NC(=O)c1ccccc1)C(C)(C)C, C16H25NO (calculated, gas phase, harmonic):

Vibrational wavenumbers, cm⁻¹: 25, 31, 50, 68, 79, 102, 164, 173, 203, 213, 243, 258, 262, 270, 286, 310, 316, 325, 330, 361, 378, 386, 395, 410, 411, 422, 431, 475, 500, 534, 557, 600, 625, 669, 702, 720, 761, 795, 810, 863, 865, 920, 941, 945, 947, 952, 956, 961, 964, 990, 994, 1012, 1017, 1028, 1033, 1050, 1060, 1066, 1099, 1106, 1168, 1174, 1200, 1202, 1244, 1251, 1256, 1282, 1285, 1293, 1328, 1351, 1365, 1382, 1400, 1401, 1405, 1406, 1431, 1437, 1480, 1485, 1487, 1489, 1494, 1496, 1501, 1510, 1513, 1517, 1522, 1525, 1529, 1536, 1556, 1629, 1652, 1727, 3025, 3030, 3032, 3033, 3038, 3039, 3066, 3092, 3099, 3100, 3102, 3107, 3110, 3115, 3117, 3118, 3124, 3136, 3161, 3174, 3185, 3196, 3206, 3213, 3651
Zero-point energy: 10.389 eV
Entropy at 298.15 K (vibrations below 60 cm^-1 counted as 60): 580.4 J/(mol K)
Rotational constants (GHz): 0.746, 0.241, 0.223